Computed electron affinities of radicals (gas phase, 298.15 K, machine-learned potential, ±3 kJ/mol)

{"radical": "COC(=O)C1(S(=O)(=O)[N]C2CCC([Si](C)(C)C)C2)CCCN1", "anion": "COC(=O)C1(S(=O)(=O)[N-]C2CCC([Si](C)(C)C)C2)CCCN1", "electron_affinity_kj_per_mol": 324}
{"radical": "COC(=O)[C]1C(COC(=O)Oc2ncn[nH]2)CCCCCN1C#N", "anion": "COC(=O)[C-]1C(COC(=O)Oc2ncn[nH]2)CCCCCN1C#N", "electron_affinity_kj_per_mol": 287}
{"radical": "COC(=O)C1C(COC(=O)OC2=NC=N[N]2)CCCCCN1C#N", "anion": "COC(=O)C1C(COC(=O)Oc2ncn[n-]2)CCCCCN1C#N", "electron_affinity_kj_per_mol": 369}
{"radical": "COC(=O)[C]1C(NC(=O)C2CCC2)N1B(O)O", "anion": "COC(=O)[C-]1C(NC(=O)C2CCC2)N1B(O)O", "electron_affinity_kj_per_mol": 191}
{"radical": "COC(=O)C1C([N]C(=O)C2CCC2)N1B(O)O", "anion": "COC(=O)C1C([N-]C(=O)C2CCC2)N1B(O)O", "electron_affinity_kj_per_mol": 307}
{"radical": "COC(=O)C1C(NC(=O)[C]2CCC2)N1B(O)O", "anion": "COC(=O)C1C(NC(=O)[C-]2CCC2)N1B(O)O", "electron_affinity_kj_per_mol": 153}
{"radical": "COC(=O)C1C(NC(=O)C2CCC2)N1B([O])O", "anion": "COC(=O)C1C(NC(=O)C2CCC2)N1B([O-])O", "electron_affinity_kj_per_mol": 386}
{"radical": "COC(=O)[C]1CC(C(=O)Nc2nncs2)c2c(C=O)cccc21", "anion": "COC(=O)[C-]1CC(C(=O)Nc2nncs2)c2c(C=O)cccc21", "electron_affinity_kj_per_mol": 234}
{"radical": "COC(=O)C1C[C](C(=O)Nc2nncs2)c2c(C=O)cccc21", "anion": "COC(=O)C1C[C-](C(=O)Nc2nncs2)c2c(C=O)cccc21", "electron_affinity_kj_per_mol": 278}
{"radical": "COC(=O)C1CC(C(=O)[N]c2nncs2)c2c(C=O)cccc21", "anion": "COC(=O)C1CC(C(=O)[N-]c2nncs2)c2c(C=O)cccc21", "electron_affinity_kj_per_mol": 370}